Relaxed molecules: calculated positions (Å); atoms in the order of the SMILES, hydrogens last

BrCSCc1cccs1

atom	x (Å)	y (Å)	z (Å)
Br1	-1.380	2.835	1.078
C2	0.004	2.386	-0.238
S3	-0.619	1.728	-1.760
C4	-1.280	0.148	-1.149
C5	-0.278	-0.690	-0.434
C6	-0.179	-0.880	0.918
C7	0.919	-1.710	1.282
C8	1.633	-2.127	0.196
S9	0.983	-1.515	-1.266
H10	0.526	3.310	-0.459
H11	0.656	1.679	0.265
H12	-2.115	0.363	-0.485
H13	-1.667	-0.347	-2.039
H14	-0.870	-0.437	1.620
H15	1.164	-1.981	2.296
H16	2.502	-2.762	0.175

O=C(O)[C@@H]1N[C@H]1c1ccc(C(F)(F)F)cc1

atom	x (Å)	y (Å)	z (Å)
O1	3.928	1.037	2.051
C2	2.953	0.426	2.410
O3	2.550	0.350	3.687
C4	2.056	-0.320	1.495
N5	2.600	-0.674	0.188
C6	1.635	0.413	0.257
C7	0.288	0.185	-0.322
C8	-0.129	-1.094	-0.690
C9	-1.403	-1.291	-1.199
C10	-2.266	-0.208	-1.348
C11	-3.641	-0.456	-1.892
F12	-4.323	0.676	-2.085
F13	-3.601	-1.101	-3.066
F14	-4.368	-1.218	-1.062
C15	-1.858	1.070	-0.993
C16	-0.580	1.262	-0.481
H17	3.178	0.869	4.207
H18	1.375	-1.030	1.941
H19	3.533	-0.277	0.124
H20	2.023	1.422	0.174
H21	0.559	-1.921	-0.586
H22	-1.726	-2.281	-1.488
H23	-2.527	1.907	-1.118
H24	-0.257	2.256	-0.205

FC(F)(F)O/N=C/C=C\Br

atom	x (Å)	y (Å)	z (Å)
F1	1.897	-2.118	-1.610
C2	0.656	-2.434	-1.270
F3	0.621	-3.700	-0.898
F4	-0.111	-2.277	-2.339
O5	0.211	-1.712	-0.203
N6	0.225	-0.340	-0.541
C7	-0.191	0.338	0.460
C8	-0.258	1.776	0.314
C9	-0.670	2.624	1.260
Br10	-1.240	2.107	2.973
H11	-0.486	-0.142	1.387
H12	0.051	2.185	-0.638
H13	-0.706	3.691	1.107

CC#C/C=C/[C@@H]1C[C@@H]1C(F)F

atom	x (Å)	y (Å)	z (Å)
C1	0.547	3.306	-3.231
C2	0.136	2.209	-2.363
C3	-0.196	1.293	-1.647
C4	-0.622	0.232	-0.797
C5	0.163	-0.795	-0.444
C6	-0.256	-1.906	0.442
C7	-1.358	-1.750	1.444
C8	0.060	-1.889	1.921
C9	0.722	-0.696	2.508
F10	0.433	-0.601	3.836
F11	2.075	-0.814	2.416
H12	0.083	4.240	-2.918
H13	1.627	3.435	-3.203
H14	0.254	3.111	-4.261
H15	-1.642	0.277	-0.434
H16	1.175	-0.836	-0.829
H17	-0.157	-2.888	-0.003
H18	-2.028	-2.577	1.609
H19	-1.810	-0.774	1.546
H20	0.362	-2.820	2.378
H21	0.434	0.241	2.033

CN(/C=C\C(C)(C)C)CCC(=O)O

atom	x (Å)	y (Å)	z (Å)
C1	0.958	1.523	-1.483
N2	0.429	1.300	-0.134
C3	1.138	0.260	0.543
C4	0.985	-1.061	0.413
C5	0.053	-1.922	-0.406
C6	0.845	-2.489	-1.592
C7	-1.200	-1.217	-0.915
C8	-0.385	-3.088	0.488
C9	0.479	2.546	0.640
C10	-0.381	2.462	1.894
C11	-1.870	2.348	1.619
O12	-2.704	2.860	2.314
O13	-2.200	1.614	0.547
H14	0.938	0.592	-2.041
H15	0.336	2.256	-1.995
H16	1.991	1.890	-1.455
H17	1.917	0.611	1.219
H18	1.696	-1.639	0.997
H19	0.229	-3.200	-2.144
H20	1.741	-3.006	-1.251
H21	1.151	-1.699	-2.278
H22	-1.814	-1.936	-1.459
H23	-1.798	-0.827	-0.092
H24	-0.973	-0.398	-1.594
H25	-1.023	-3.771	-0.072
H26	-0.945	-2.726	1.349
H27	0.477	-3.649	0.850
H28	0.112	3.348	-0.003
H29	1.514	2.790	0.913
H30	-0.088	1.591	2.485
H31	-0.234	3.341	2.518
H32	-1.370	1.297	0.121

O=C(O)C[C@H]1C=C[C@@H](CCO)C=C1

atom	x (Å)	y (Å)	z (Å)
O1	1.604	0.141	1.716
C2	2.158	0.647	0.772
O3	2.453	1.959	0.736
C4	2.575	-0.073	-0.477
C5	1.346	-0.531	-1.296
C6	0.590	-1.630	-0.610
C7	-0.721	-1.601	-0.380
C8	-1.620	-0.468	-0.776
C9	-2.507	0.021	0.382
C10	-1.758	0.556	1.592
O11	-1.170	-0.477	2.361
C12	-0.848	0.661	-1.391
C13	0.463	0.634	-1.632
H14	2.129	2.333	1.566
H15	3.199	0.582	-1.080
H16	3.156	-0.945	-0.181
H17	1.765	-0.931	-2.227
H18	1.169	-2.488	-0.288
H19	-1.189	-2.435	0.128
H20	-2.312	-0.846	-1.539
H21	-3.162	0.809	0.000
H22	-3.147	-0.798	0.716
H23	-2.464	1.078	2.239
H24	-1.001	1.281	1.279
H25	-0.235	-0.518	2.142
H26	-1.415	1.546	-1.660
H27	0.941	1.495	-2.088